Proton affinities, computed (gas phase, 298.15 K, from a machine-learned potential, ±0.5 kcal/mol):

C=CC=C(C=O)CO:

ion formed         atom  proton affinity (kcal/mol)
C=CC=C(C=[OH+])CO  O     209.4

COCCC(C)F:

ion formed     atom  proton affinity (kcal/mol)
C[OH+]CCC(C)F  O     202.6

CCC1CC(SC)CO1:

ion formed         atom  proton affinity (kcal/mol)
CCC1CC(SC)C[OH+]1  O     203.7
CCC1CC([SH+]C)CO1  S     202.8

CN(C)C=CS:

ion formed      atom  proton affinity (kcal/mol)
C[NH+](C)C=CS   N     221.4
CN(C)C=C[SH2+]  S     204.4

Cc1ccncc1Br:

ion formed       atom  proton affinity (kcal/mol)
Cc1cc[nH+]cc1Br  N     221.5

COC1CCN(S)CC1:

ion formed          atom  proton affinity (kcal/mol)
COC1CC[NH+](S)CC1   N     219.2
COC1CCN([SH2+])CC1  S     192.2

O=[N+]([O-])c1ccc(O)o1:

ion formed                   atom  proton affinity (kcal/mol)
O=[N+]([O-])c1ccc([OH2+])o1  O     152.8